# Tautomeric equilibria (computed, gas phase, 298.15 K, from a machine-learned potential, ±0.6 kcal/mol)

tautomer A: tautomer B; ΔH (A to B) (kcal/mol); ΔG (A to B) (kcal/mol)
CC(C)(C)C(N)C(=O)NCC(F)(F)F: CC(C)(C)C(=N)C(O)NCC(F)(F)F; 20.9; 21.0
CC(C)(C)C(N)C(=O)NCC(F)(F)F: CC(C)(C)C(N)=C(O)NCC(F)(F)F; 26.8; 26.8
CC(C)(C)C(N)C(=O)NCC(F)(F)F: CC(C)(C)C(N)C(O)=NCC(F)(F)F; 12.3; 12.5
CC(=O)ON1CCC(C(F)(F)F)CC1=O: CC(=O)ON1CCC(C(F)(F)F)C=C1O; 16.8; 16.9
CC(=O)ON1CCC(C(F)(F)F)CC1=O: C=C(O)ON1CCC(C(F)(F)F)CC1=O; 23.4; 23.9
CC(=O)ON1CCC(C(F)(F)F)CC1=O: C=C(O)ON1CCC(C(F)(F)F)C=C1O; 43.0; 43.5